Computed electron affinities of radicals (isolated molecules, 298.15 K, ±0.5 kcal/mol):

radical                           anion                              electron affinity (kcal/mol)
C1=Nc2nnncc2[N]1                  c1nc2nnncc2[n-]1                   98.4
O=C(C[N+](=O)[O-])[N]c1cccc(F)c1  O=C(C[N+](=O)[O-])[N-]c1cccc(F)c1  80.5
[O]C(=O)N1CCOC([N+](=O)[O-])C1    O=C([O-])N1CCOC([N+](=O)[O-])C1    90.2
CC(C)(C)[CH]S(=O)(=O)NCO          CC(C)(C)[CH-]S(=O)(=O)NCO          53.5
CC(C)(C)CS(=O)(=O)[N]CO           CC(C)(C)CS(=O)(=O)[N-]CO           77.7
CC(C)(C)CS(=O)(=O)NC[O]           CC(C)(C)CS(=O)(=O)NC[O-]           69.0
N#Cc1ccc(C2CC[N]2)cc1             N#Cc1ccc(C2CC[N-]2)cc1             31.7
COC(=O)[CH]CCCC(C)C               COC(=O)[CH-]CCCC(C)C               37.6